**Conformers, calculated (gas phase, atoms numbered as in the SMILES, hydrogens last, ±0.1 kcal/mol)**

CS(=O)(=O)[C@@H]1CC[C@@H](F)C1:

conformer,shape,relative energy (kcal/mol)
1,C1-S2-C5-C6 -69°,0.00
2,C1-S2-C5-C6 -179°,0.03
3,C1-S2-C5-C6 56°,1.97
4,C1-S2-C5-C6 -174°,2.10
5,C1-S2-C5-C6 66°,3.74

CS(=O)(=O)[C@@H]1CC[C@H](F)C1:

conformer,shape,relative energy (kcal/mol)
1,C1-S2-C5-C6 64°,0.00
2,C1-S2-C5-C6 -62°,1.00
3,C1-S2-C5-C6 57°,2.41

COC(=O)/C=C/C=C/C=C\C(F)F:

conformer,shape,relative energy (kcal/mol)
1,C1-O2-C3-O4 0°; O2-C3-C5-C6 180°; C5-C6-C7-C8 180°; C7-C8-C9-C10 179°; C9-C10-C11-F12 -120°,0.00
2,C1-O2-C3-O4 0°; O2-C3-C5-C6 0°; C5-C6-C7-C8 180°; C7-C8-C9-C10 180°; C9-C10-C11-F12 -143°,1.61
3,C1-O2-C3-O4 0°; O2-C3-C5-C6 -178°; C5-C6-C7-C8 -179°; C7-C8-C9-C10 39°; C9-C10-C11-F12 146°,1.90
4,C1-O2-C3-O4 0°; O2-C3-C5-C6 -179°; C5-C6-C7-C8 25°; C7-C8-C9-C10 -180°; C9-C10-C11-F12 123°,3.14
5,C1-O2-C3-O4 0°; O2-C3-C5-C6 2°; C5-C6-C7-C8 28°; C7-C8-C9-C10 -178°; C9-C10-C11-F12 121°,3.86

COC(=O)/C=C/C=C\C=C\C(F)F:

conformer,shape,relative energy (kcal/mol)
1,C1-O2-C3-O4 0°; O2-C3-C5-C6 180°; C5-C6-C7-C8 -180°; C7-C8-C9-C10 180°; C9-C10-C11-F12 126°,0.00
2,C1-O2-C3-O4 0°; O2-C3-C5-C6 0°; C5-C6-C7-C8 -180°; C7-C8-C9-C10 -180°; C9-C10-C11-F12 -7°,0.54
3,C1-O2-C3-O4 0°; O2-C3-C5-C6 -180°; C5-C6-C7-C8 41°; C7-C8-C9-C10 -174°; C9-C10-C11-F12 123°,2.59
4,C1-O2-C3-O4 0°; O2-C3-C5-C6 179°; C5-C6-C7-C8 -175°; C7-C8-C9-C10 41°; C9-C10-C11-F12 121°,2.70
5,C1-O2-C3-O4 0°; O2-C3-C5-C6 -2°; C5-C6-C7-C8 -174°; C7-C8-C9-C10 42°; C9-C10-C11-F12 -123°,2.97

O=C(O)c1cncnc1Oc1cc[nH]c1:

conformer,shape,relative energy (kcal/mol)
1,O1-C2-O3-H16 180°; O1-C2-C4-C5 1°; N8-C9-O10-C11 4°; C9-O10-C11-C12 76°,0.00
2,O1-C2-O3-H16 0°; O1-C2-C4-C5 -7°; N8-C9-O10-C11 2°; C9-O10-C11-C12 77°,1.28
3,O1-C2-O3-H16 0°; O1-C2-C4-C5 -179°; N8-C9-O10-C11 1°; C9-O10-C11-C12 -1°,2.37
4,O1-C2-O3-H16 0°; O1-C2-C4-C5 0°; N8-C9-O10-C11 0°; C9-O10-C11-C12 0°,2.42

CC(=O)[C@@](O)(OB(O)c1cccnc1)c1ccc(CN)cn1:

conformer,shape,relative energy (kcal/mol)
1,C1-C2-C4-O5 176°; C2-C4-O5-H26 15°; C2-C4-O6-B7 -172°; C4-O6-B7-O8 17°; O6-B7-O8-H27 9°; hydrogen bond O5-H···O3 1.94 Å; hydrogen bond O8-H···O5 2.03 Å,0.00
2,C1-C2-C4-O5 -171°; C2-C4-O5-H26 4°; C2-C4-O6-B7 -61°; C4-O6-B7-O8 10°; O6-B7-O8-H27 180°; hydrogen bond O5-H···O3 1.96 Å,3.78
3,C1-C2-C4-O5 167°; C2-C4-O5-H26 -169°; C2-C4-O6-B7 -68°; C4-O6-B7-O8 0°; O6-B7-O8-H27 -1°; hydrogen bond O8-H···O3 2.27 Å; hydrogen bond O8-H···O5 2.22 Å,4.64